Computed bond strengths (gas phase, 298.15 K, machine-learned potential, ±0.5 kcal/mol)

O=[N+]([O-])c1cc2ccc(C(F)(F)F)cc2o1:

| bond | radicals formed | bond dissociation enthalpy (kcal/mol) |
| --- | --- | --- |
| C-C | O=[N+]([O-])c1cc2cc[c]cc2o1 + F[C](F)F | 109.8 |
| C-F | O=[N+]([O-])c1cc2ccc([C](F)F)cc2o1 + [F] | 117.2 |
| C-H | O=[N+]([O-])c1[c]c2ccc(C(F)(F)F)cc2o1 + [H] | 122.5 |
| C-H | O=[N+]([O-])c1cc2[c]cc(C(F)(F)F)cc2o1 + [H] | 114.7 |
| C-H | O=[N+]([O-])c1cc2c[c]c(C(F)(F)F)cc2o1 + [H] | 115.0 |
| C-H | O=[N+]([O-])c1cc2ccc(C(F)(F)F)[c]c2o1 + [H] | 117.5 |
| C-N | O=[N+][O-] + FC(F)(F)c1ccc2c[c]oc2c1 | 73.6 |

CC(=O)OCC(=O)[Si](C)(C)C:

| bond | radicals formed | bond dissociation enthalpy (kcal/mol) |
| --- | --- | --- |
| C-C | [CH3] + C[Si](C)(C)C(=O)CO[C]=O | 95.8 |
| C-O | C[C]=O + C[Si](C)(C)C(=O)C[O] | 94.8 |
| C-O | CC([O])=O + [CH2]C(=O)[Si](C)(C)C | 80.5 |
| C-C | [CH2]OC(C)=O + C[Si](C)(C)[C]=O | 72.9 |
| C-Si | CC(=O)OC[C]=O + C[Si](C)C | 77.5 |
| C-Si | CC(=O)OCC(=O)[Si](C)C + [CH3] | 90.3 |
| C-H | [CH2]C(=O)OCC(=O)[Si](C)(C)C + [H] | 98.8 |
| C-H | CC(=O)O[CH]C(=O)[Si](C)(C)C + [H] | 88.6 |
| C-H | [CH2][Si](C)(C)C(=O)COC(C)=O + [H] | 100.7 |

CSC1CC(C(C)C)C(=O)O1:

| bond | radicals formed | bond dissociation enthalpy (kcal/mol) |
| --- | --- | --- |
| C-S | [CH3] + CC(C)C1CC([S])OC1=O | 76.2 |
| C-S | C[S] + CC(C)C1C[CH]OC1=O | 72.6 |
| C-C | CSC1C[CH]C(=O)O1 + C[CH]C | 83.5 |
| C-C | C[CH]C1CC(SC)OC1=O + [CH3] | 88.3 |
| C-H | [CH2]SC1CC(C(C)C)C(=O)O1 + [H] | 95.4 |
| C-H | CS[C]1CC(C(C)C)C(=O)O1 + [H] | 93.5 |
| C-H | CSC1[CH]C(C(C)C)C(=O)O1 + [H] | 98.3 |
| C-H | CSC1C[C](C(C)C)C(=O)O1 + [H] | 91.4 |
| C-H | CSC1CC([C](C)C)C(=O)O1 + [H] | 97.0 |
| C-H | [CH2]C(C)C1CC(SC)OC1=O + [H] | 101.3 |

C=CC(COC)NC=COC:

| bond | radicals formed | bond dissociation enthalpy (kcal/mol) |
| --- | --- | --- |
| C-C | [CH]=C + COC=CN[CH]COC | 91.1 |
| C-C | C=C[CH]NC=COC + [CH2]OC | 67.5 |
| C-O | [CH2]C(C=C)NC=COC + C[O] | 87.0 |
| C-O | C=CC(C[O])NC=COC + [CH3] | 83.9 |
| C-N | C=C[CH]COC + COC=C[NH] | 53.8 |
| C-N | C=CC([NH])COC + [CH]=COC | 97.6 |
| C-O | [CH]=CNC(C=C)COC + C[O] | 98.4 |
| C-O | C=CC(COC)NC=C[O] + [CH3] | 45.9 |
| C-H | [CH]=CC(COC)NC=COC + [H] | 111.2 |
| C-H | C=[C]C(COC)NC=COC + [H] | 109.6 |
| C-H | C=C[C](COC)NC=COC + [H] | 78.0 |
| C-H | C=CC([CH]OC)NC=COC + [H] | 97.0 |
| C-H | [CH2]OCC(C=C)NC=COC + [H] | 96.5 |
| N-H | C=CC(COC)[N]C=COC + [H] | 82.3 |
| C-H | C=CC(COC)N[C]=COC + [H] | 106.7 |
| C-H | C=CC(COC)NC=[C]OC + [H] | 110.4 |
| C-H | [CH2]OC=CNC(C=C)COC + [H] | 99.3 |

CC(=O)NCNC(=O)CC(N)=O:

| bond | radicals formed | bond dissociation enthalpy (kcal/mol) |
| --- | --- | --- |
| C-C | [CH3] + NC(=O)CC(=O)NCN[C]=O | 89.8 |
| C-N | C[C]=O + [NH]CNC(=O)CC(N)=O | 98.4 |
| C-N | CC([NH])=O + [CH2]NC(=O)CC(N)=O | 92.7 |
| C-N | [CH2]NC(C)=O + [NH]C(=O)CC(N)=O | 95.8 |
| C-N | CC(=O)NC[NH] + NC(=O)C[C]=O | 101.6 |
| C-C | CC(=O)NCN[C]=O + [CH2]C(N)=O | 87.2 |
| C-C | [CH2]C(=O)NCNC(C)=O + N[C]=O | 85.2 |
| C-N | CC(=O)NCNC(=O)C[C]=O + [NH2] | 101.7 |
| C-H | [CH2]C(=O)NCNC(=O)CC(N)=O + [H] | 98.3 |
| N-H | CC(=O)[N]CNC(=O)CC(N)=O + [H] | 110.3 |
| C-H | CC(=O)N[CH]NC(=O)CC(N)=O + [H] | 92.0 |
| N-H | CC(=O)NC[N]C(=O)CC(N)=O + [H] | 111.4 |
| C-H | CC(=O)NCNC(=O)[CH]C(N)=O + [H] | 92.8 |
| N-H | CC(=O)NCNC(=O)CC([NH])=O + [H] | 114.9 |

CN(C)C(O)c1ccccc1:

| bond | radicals formed | bond dissociation enthalpy (kcal/mol) |
| --- | --- | --- |
| C-N | [CH3] + C[N]C(O)c1ccccc1 | 79.3 |
| C-N | C[N]C + O[CH]c1ccccc1 | 69.0 |
| C-O | CN(C)[CH]c1ccccc1 + [OH] | 83.6 |
| C-C | CN(C)[CH]O + [c]1ccccc1 | 97.6 |
| C-H | [CH2]N(C)C(O)c1ccccc1 + [H] | 91.6 |
| C-H | CN(C)[C](O)c1ccccc1 + [H] | 84.0 |
| O-H | CN(C)C([O])c1ccccc1 + [H] | 105.3 |
| C-H | CN(C)C(O)c1[c]cccc1 + [H] | 112.0 |
| C-H | CN(C)C(O)c1c[c]ccc1 + [H] | 112.6 |
| C-H | CN(C)C(O)c1cc[c]cc1 + [H] | 112.8 |

N#CCCl:

| bond | radicals formed | bond dissociation enthalpy (kcal/mol) |
| --- | --- | --- |
| C-C | [C]#N + [CH2]Cl | 112.6 |
| C-Cl | [CH2]C#N + [Cl] | 71.1 |
| C-H | N#C[CH]Cl + [H] | 90.4 |